# Reaction thermochemistry (computed, isolated molecules, 298.15 K, ±3 kJ/mol)

reaction,heat of reaction (kJ/mol),ΔG (kJ/mol)
propane (CCC) + Cc1ccc(Br)nc1 → CC(C)c1ccc(Br)nc1 + methane (C),-17.0,-6.8
CC(C)c1cnc(Br)cc1Cl + hydrogen chloride (Cl) → CC(C)c1ccc(Br)nc1 + chlorine (ClCl),119.2,115.7
hydrogen cyanide (C#N) + Cc1ccc(C(C)C)nc1 → CC(C)c1ccc(C#N)cn1 + methane (C),-34.0,-29.5
CC(C)c1cc(Cl)c(C#N)cn1 + hydrogen chloride (Cl) → CC(C)c1ccc(C#N)cn1 + chlorine (ClCl),115.6,113.1
CC(C)c1cc([N+](=O)[O-])c(C(=O)O)cn1 + water (O) → CC(C)c1ccc(C(=O)O)cn1 + nitric acid (O[N+](=O)[O-]),88.2,81.9
CC(C)c1ccc(C(=O)O)c(Cl)n1 + hydrogen chloride (Cl) → CC(C)c1ccc(C(=O)O)cn1 + chlorine (ClCl),107.3,104.4
3-isopropylpyridine (CC(C)c1cccnc1) + carbon dioxide (O=C=O) → CC(C)c1ccc(C(=O)O)nc1,9.0,55.2
COC(=O)c1ccc(C(C)C)cn1 + water (O) → CC(C)c1ccc(C(=O)O)nc1 + methanol (CO),5.5,2.0
CC(C)c1ccc(C(C)(C)C)c([N+](=O)[O-])n1 + water (O) → CC(C)c1ccc(C(C)(C)C)cn1 + nitric acid (O[N+](=O)[O-]),106.8,99.9
CC(CCl)c1ccc(C(C)(C)C)cn1 + hydrogen chloride (Cl) → CC(C)c1ccc(C(C)(C)C)cn1 + chlorine (ClCl),123.2,119.9
CC(C)c1ccc(C(C)(C)C)nc1[N+](=O)[O-] + water (O) → CC(C)c1ccc(C(C)(C)C)nc1 + nitric acid (O[N+](=O)[O-]),120.6,114.6
CC(C)c1ccc(C(F)(F)F)nc1[N+](=O)[O-] + water (O) → CC(C)c1ccc(C(F)(F)F)nc1 + nitric acid (O[N+](=O)[O-]),106.3,100.3
CC(C)c1cnc(C(F)(F)F)c([N+](=O)[O-])c1 + water (O) → CC(C)c1ccc(C(F)(F)F)nc1 + nitric acid (O[N+](=O)[O-]),85.5,78.7
CC(C)(Cl)c1ccc(C(N)=O)cn1 + hydrogen chloride (Cl) → CC(C)c1ccc(C(N)=O)cn1 + chlorine (ClCl),131.3,126.6
ethane (CC) + CCc1ccc(C(N)=O)cn1 → CC(C)c1ccc(C(N)=O)cn1 + methane (C),-14.8,-9.5